Enthalpies of homolysis, computed (isolated molecules, 298.15 K, some bonds left out, machine-learned potential, ±0.02 eV)

CC(=O)C(O)Oc1ccccc1

bond: radicals formed; enthalpy of homolysis (eV)
- C-O: CC(=O)[CH]O + [O]c1ccccc1; 2.313
- C-C: C[C]=O + O[CH]Oc1ccccc1; 3.545
- C-H: CC(=O)[C](O)Oc1ccccc1 + [H]; 3.561
- C-C: [CH3] + O=[C]C(O)Oc1ccccc1; 3.872
- C-O: CC(=O)[CH]Oc1ccccc1 + [OH]; 3.877
- C-H: [CH2]C(=O)C(O)Oc1ccccc1 + [H]; 4.169
- O-H: CC(=O)C([O])Oc1ccccc1 + [H]; 4.584
- C-H: CC(=O)C(O)Oc1c[c]ccc1 + [H]; 4.882
- C-H: CC(=O)C(O)Oc1cc[c]cc1 + [H]; 4.928
- C-H: CC(=O)C(O)Oc1[c]cccc1 + [H]; 4.947

CC(=O)C(O)S(C)=O

- C-S: CC(=O)[CH]O + C[S]=O; 1.566
- C-S: CC(=O)C(O)[S]=O + [CH3]; 2.414
- C-C: C[C]=O + CS(=O)[CH]O; 3.381
- C-H: CC(=O)[C](O)S(C)=O + [H]; 3.526
- C-C: [CH3] + CS(=O)C(O)[C]=O; 3.833
- C-O: CC(=O)[CH]S(C)=O + [OH]; 3.978
- C-H: [CH2]C(=O)C(O)S(C)=O + [H]; 4.169
- C-H: [CH2]S(=O)C(O)C(C)=O + [H]; 4.370

CC(=O)C(O)[N+](=O)[O-]

- C-N: CC(=O)[CH]O + O=[N+][O-]; 1.800
- C-C: C[C]=O + O=[N+]([O-])[CH]O; 3.024
- C-H: CC(=O)[C](O)[N+](=O)[O-] + [H]; 3.722
- C-C: [CH3] + O=[C]C(O)[N+](=O)[O-]; 3.913
- C-O: CC(=O)[CH][N+](=O)[O-] + [OH]; 4.117
- C-H: [CH2]C(=O)C(O)[N+](=O)[O-] + [H]; 4.150
- O-H: CC(=O)C([O])[N+](=O)[O-] + [H]; 4.635